Calculated isomers (gas phase, 298.15 K, from a machine-learned potential, ±0.9 kJ/mol):

C9H13F

isomer: enthalpy above the lowest of these (kJ/mol)
F[C@H]1C=CCC[C@H]1C1CC1: 0
F[C@H]1C=CCC[C@@H]1C1CC1: 0

C7H9NO2S

O=C[C@]12CCCS[C@@]1(C=O)N2: 0
O=C[C@]12CCCS[C@]1(C=O)N2: 117